Heats of reaction (computed, isolated molecules, 298.15 K, ±4 kJ/mol):

{"reaction": "O=CN1CCOC(c2ccccc2Cl)C1 + Cl = O=CN1CCOC(c2ccccc2)C1 + ClCl", "heat_of_reaction_kj_per_mol": 125.7, "gibbs_energy_of_reaction_kj_per_mol": 122.0, "log10_k": -21.4}
{"reaction": "O=CN1CC(Cl)OC(c2ccccc2)C1 + Cl = O=CN1CCOC(c2ccccc2)C1 + ClCl", "heat_of_reaction_kj_per_mol": 137.4, "gibbs_energy_of_reaction_kj_per_mol": 134.3, "log10_k": -23.5}
{"reaction": "O=CN1CCOC(c2cccc([N+](=O)[O-])c2)C1 + O = O=CN1CCOC(c2ccccc2)C1 + O[N+](=O)[O-]", "heat_of_reaction_kj_per_mol": 127.7, "gibbs_energy_of_reaction_kj_per_mol": 120.9, "log10_k": -21.2}
{"reaction": "O=CN1CCOC(c2ccc([N+](=O)[O-])cc2)C1 + O = O=CN1CCOC(c2ccccc2)C1 + O[N+](=O)[O-]", "heat_of_reaction_kj_per_mol": 127.6, "gibbs_energy_of_reaction_kj_per_mol": 121.7, "log10_k": -21.3}